# Conformers, computed (gas phase, atoms numbered as in the SMILES, hydrogens last, ±0.1 kcal/mol)

## CS(=O)(=O)COC(=O)CC(F)(F)F

conformer	shape	relative energy (kcal/mol)
1	C1-S2-C5-O6 -106°; S2-C5-O6-C7 76°; C5-O6-C7-O8 6°; O6-C7-C9-C10 -162°; C7-C9-C10-F11 176°	0.00
2	C1-S2-C5-O6 -88°; S2-C5-O6-C7 86°; C5-O6-C7-O8 0°; O6-C7-C9-C10 -178°; C7-C9-C10-F11 -62°	0.22
3	C1-S2-C5-O6 -66°; S2-C5-O6-C7 99°; C5-O6-C7-O8 0°; O6-C7-C9-C10 113°; C7-C9-C10-F11 -172°	0.28
4	C1-S2-C5-O6 -109°; S2-C5-O6-C7 76°; C5-O6-C7-O8 3°; O6-C7-C9-C10 -95°; C7-C9-C10-F11 179°	0.34
5	C1-S2-C5-O6 -66°; S2-C5-O6-C7 -101°; C5-O6-C7-O8 -6°; O6-C7-C9-C10 87°; C7-C9-C10-F11 179°	0.72

## CCO[C@@H]1[C@@H]2CC[C@@H](C)[C@]2(C(C)=O)N1C

conformer	shape	relative energy (kcal/mol)
1	C1-C2-O3-C4 172°; C2-O3-C4-C5 174°; C8-C10-C11-C12 -50°	0.00
2	C1-C2-O3-C4 173°; C2-O3-C4-C5 171°; C8-C10-C11-C12 143°	0.06
3	C1-C2-O3-C4 176°; C2-O3-C4-C5 -93°; C8-C10-C11-C12 -81°	0.30
4	C1-C2-O3-C4 71°; C2-O3-C4-C5 -100°; C8-C10-C11-C12 -47°	0.91
5	C1-C2-O3-C4 -87°; C2-O3-C4-C5 -86°; C8-C10-C11-C12 -50°	1.48

## CCO[C@@H]1[C@H]2CC[C@@H](C)[C@@]2(C(C)=O)N1C

conformer	shape	relative energy (kcal/mol)
1	C1-C2-O3-C4 178°; C2-O3-C4-C5 -85°; C8-C10-C11-C12 163°	0.00
2	C1-C2-O3-C4 -180°; C2-O3-C4-C5 -84°; C8-C10-C11-C12 -92°	0.41
3	C1-C2-O3-C4 -179°; C2-O3-C4-C5 -166°; C8-C10-C11-C12 -91°	0.44
4	C1-C2-O3-C4 88°; C2-O3-C4-C5 -166°; C8-C10-C11-C12 -94°	1.39
5	C1-C2-O3-C4 -179°; C2-O3-C4-C5 -79°; C8-C10-C11-C12 59°	2.40